Bonds broken and formed (calculated, isolated molecules, 298.15 K, bond dissociation enthalpies in kJ/mol, machine-learned potential, ±3 kJ/mol):

CC(CN)OC(=O)CP(C)C + CCl (chloromethane) -> CC(=O)OC(C)CN + CP(C)CCl: ΔH -3 kJ/mol
  broken: C-C in CC(CN)OC(=O)CP(C)C 372, C-Cl in CCl (chloromethane) 350
  formed: C-C in CC(=O)OC(C)CN 392, C-Cl in CP(C)CCl 333

CC(COc1ccccc1)OC(=O)CC(F)(F)F + Br (hydrogen bromide) -> Brc1ccccc1 (bromobenzene) + CC(CO)OC(=O)CC(F)(F)F: ΔH 5 kJ/mol
  broken: C-O in CC(COc1ccccc1)OC(=O)CC(F)(F)F 430, Br-H in Br (hydrogen bromide) 365
  formed: C-Br in Brc1ccccc1 (bromobenzene) 343, O-H in CC(CO)OC(=O)CC(F)(F)F 447